Reaction thermochemistry (calculated, isolated molecules, 298.15 K, ±3 kJ/mol)

reaction: ΔH (kJ/mol); ΔG (kJ/mol)
C#CC1CC(=O)N(S)C1 + [H][H] → C=CC1CC(=O)N(S)C1: -173; -136
CC(=O)c1cc(C)on1 + O[N+](=O)[O-] → CC(=O)c1noc(C)c1[N+](=O)[O-] + O: -83; -77
O=C(COO)NCCO + C → CCNC(=O)COO + CO: 32; 22
C=CCC(=O)CSC + C=CC=C → CSCC(=O)CC1CC=CCC1: -172; -107
CC(CCN)C1CC1 + [H][H] → CC(C)C(C)CCN: -147; -113
ONCCn1cnnc1 + O[N+](=O)[O-] → O=[N+]([O-])c1nncn1CCNO + O: -98; -87